# Conformers (calculated, gas phase, atoms numbered as in the SMILES, hydrogens last, ±0.1 kcal/mol)

## CC(=O)N[C@H]1CCN([N+](=O)[O-])C1

conformer	shape	ΔE (kcal/mol)
1	C1-C2-N4-C5 -180°; C2-N4-C5-C6 79°; C7-N8-N9-O10 24°	0.00
2	C1-C2-N4-C5 177°; C2-N4-C5-C6 75°; C7-N8-N9-O10 163°	0.09
3	C1-C2-N4-C5 179°; C2-N4-C5-C6 171°; C7-N8-N9-O10 17°	0.83
4	C1-C2-N4-C5 -178°; C2-N4-C5-C6 -57°; C7-N8-N9-O10 156°	1.30
5	C1-C2-N4-C5 -179°; C2-N4-C5-C6 -55°; C7-N8-N9-O10 33°	1.85

## CC(=O)N[C@H]1CCN(c2ccccc2)C1

conformer	shape	ΔE (kcal/mol)
1	C1-C2-N4-C5 -174°; C2-N4-C5-C6 78°; C7-N8-C9-C10 -158°	0.00
2	C1-C2-N4-C5 174°; C2-N4-C5-C6 168°; C7-N8-C9-C10 19°	0.78
3	C1-C2-N4-C5 -177°; C2-N4-C5-C6 83°; C7-N8-C9-C10 7°	1.13
4	C1-C2-N4-C5 177°; C2-N4-C5-C6 168°; C7-N8-C9-C10 9°	1.25
5	C1-C2-N4-C5 -180°; C2-N4-C5-C6 -59°; C7-N8-C9-C10 163°	2.47

## CC(=O)NN1CC[C@H](Br)C1

conformer	shape	ΔE (kcal/mol)
1	C1-C2-N4-N5 -177°; C2-N4-N5-C6 -68°	0.00
2	C1-C2-N4-N5 178°; C2-N4-N5-C6 61°	1.01
3	C1-C2-N4-N5 0°; C2-N4-N5-C6 -121°	1.62
4	C1-C2-N4-N5 -10°; C2-N4-N5-C6 133°	1.75
5	C1-C2-N4-N5 9°; C2-N4-N5-C6 -127°	3.10

## CC(=O)NN1CC[C@H](C#N)C1

conformer	shape	ΔE (kcal/mol)
1	C1-C2-N4-N5 -178°; C2-N4-N5-C6 -68°	0.00
2	C1-C2-N4-N5 -180°; C2-N4-N5-C6 59°	0.98
3	C1-C2-N4-N5 -12°; C2-N4-N5-C6 -108°	1.92
4	C1-C2-N4-N5 -174°; C2-N4-N5-C6 -79°	1.99

## CC(=O)NN1CC[C@H](C(C)(C)C)C1

conformer	shape	ΔE (kcal/mol)
1	C1-C2-N4-N5 -7°; C2-N4-N5-C6 126°; C7-C8-C9-C10 56°	0.00
2	C1-C2-N4-N5 4°; C2-N4-N5-C6 115°; C7-C8-C9-C10 -65°	0.03
3	C1-C2-N4-N5 1°; C2-N4-N5-C6 -122°; C7-C8-C9-C10 -57°	0.29
4	C1-C2-N4-N5 -177°; C2-N4-N5-C6 -67°; C7-C8-C9-C10 -58°	0.38
5	C1-C2-N4-N5 -10°; C2-N4-N5-C6 132°; C7-C8-C9-C10 -177°	2.37

## CC(=O)NN1CC[C@H](C(F)(F)F)C1

conformer	shape	ΔE (kcal/mol)
1	C1-C2-N4-N5 180°; C2-N4-N5-C6 -66°; C7-C8-C9-F10 -178°	0.00
2	C1-C2-N4-N5 -12°; C2-N4-N5-C6 -105°; C7-C8-C9-F10 -55°	0.66
3	C1-C2-N4-N5 -2°; C2-N4-N5-C6 -119°; C7-C8-C9-F10 -175°	0.68
4	C1-C2-N4-N5 179°; C2-N4-N5-C6 62°; C7-C8-C9-F10 64°	0.75
5	C1-C2-N4-N5 3°; C2-N4-N5-C6 117°; C7-C8-C9-F10 178°	0.99